Proton affinities of CC(=O)NC(N)C(=O)OCC1CC1 (calculated, gas phase, 298.15 K, machine-learned potential, ±0.6 kcal/mol):

ion formed,atom,proton affinity (kcal/mol)
CC(=O)NC([NH3+])C(=O)OCC1CC1,N,224.0
CC(=[OH+])NC(N)C(=O)OCC1CC1,O,223.5